**Deprotonation enthalpies of O=C(Nc1ccc2cccnc2c1)c1ncc2c(n1)CCCC2 (calculated, isolated molecules, 298.15 K, ±3 kJ/mol)**

ion formed	atom	deprotonation enthalpy (kJ/mol)
O=C([N-]c1ccc2cccnc2c1)c1ncc2c(n1)CCCC2	N	1463